## Conformers (calculated, isolated molecules, atoms numbered as in the SMILES, hydrogens last, ±0.1 kcal/mol)

### C1CC[C@H]2CCS[C@@]23NCCC[C@H]3C1

conformer,shape,energy above the lowest (kcal/mol)
1,S7 on C8 axial; C4 on C8 equatorial; C14 on C13 axial,0.00
2,S7 on C8 axial; C4 on C8 equatorial; C14 on C13 axial,3.31
3,differs in other angles,6.24

### C1CC[C@H]2CCS[C@@]23NCCC[C@@H]3C1

conformer,shape,energy above the lowest (kcal/mol)
1,S7 on C8 axial; C4 on C8 equatorial; C14 on C13 equatorial,0.00
2,S7 on C8 axial; C4 on C8 equatorial; C14 on C13 equatorial,0.88
3,differs in other angles,3.18

### C1CC[C@H]2CCS[C@]23OCC[C@@H]3C1

conformer,shape,energy above the lowest (kcal/mol)
1,differs in other angles,0.00
2,differs in other angles,3.13

### C1CC[C@@H]2CCO[C@]23SCC[C@@H]3C1

conformer,shape,energy above the lowest (kcal/mol)
1,differs in other angles,0.00
2,differs in other angles,1.01
3,differs in other angles,3.88

### C1CC[C@H]2CCS[C@H]2[C@H]2CCC[C@H]2C1

conformer,shape,energy above the lowest (kcal/mol)
1,differs in other angles,0.00
2,differs in other angles,3.56
3,differs in other angles,4.14
4,differs in other angles,4.54

### C1CC[C@H]2CCS[C@H]2[C@H]2CCC[C@@H]2C1

conformer,shape,energy above the lowest (kcal/mol)
1,differs in other angles,0.00
2,differs in other angles,1.08
3,differs in other angles,2.45
4,differs in other angles,5.29